Conformers, computed (isolated molecules, atoms numbered as in the SMILES, hydrogens last, machine-learned potential, ±0.1 kcal/mol)

**Cc1ccc(C[SiH2]P(C)C)cc1**

conformer	shape	relative energy (kcal/mol)
1	C4-C5-C6-Si7 -97°; C5-C6-Si7-P8 51°; C6-Si7-P8-C9 -85°	0.00
2	C4-C5-C6-Si7 -65°; C5-C6-Si7-P8 -55°; C6-Si7-P8-C9 62°	1.20
3	C4-C5-C6-Si7 -88°; C5-C6-Si7-P8 179°; C6-Si7-P8-C9 72°	1.81
4	C4-C5-C6-Si7 -80°; C5-C6-Si7-P8 -56°; C6-Si7-P8-C9 -169°	1.86
5	C4-C5-C6-Si7 -88°; C5-C6-Si7-P8 66°; C6-Si7-P8-C9 69°	1.87

**Cc1ccc(C[SiH2][SiH3])cc1**

conformer	shape	relative energy (kcal/mol)
1	C4-C5-C6-Si7 -82°; C5-C6-Si7-Si8 -54°	0.00
2	C4-C5-C6-Si7 -89°; C5-C6-Si7-Si8 -180°	0.75

**Cc1ccc([SiH2]CC(C)(C)C)cc1**

conformer	shape	relative energy (kcal/mol)
1	C4-C5-Si6-C7 -115°; C5-Si6-C7-C8 64°; Si6-C7-C8-C9 55°	0.00
2	C4-C5-Si6-C7 -89°; C5-Si6-C7-C8 -180°; Si6-C7-C8-C9 61°	0.22

**Cc1ccc([SiH2]CC=O)cc1**

conformer	shape	relative energy (kcal/mol)
1	C4-C5-Si6-C7 -21°; C5-Si6-C7-C8 78°; Si6-C7-C8-O9 -102°	0.00
2	C4-C5-Si6-C7 -35°; C5-Si6-C7-C8 82°; Si6-C7-C8-O9 -97°	0.02
3	C4-C5-Si6-C7 -83°; C5-Si6-C7-C8 -54°; Si6-C7-C8-O9 -94°	0.07
4	C4-C5-Si6-C7 -82°; C5-Si6-C7-C8 -178°; Si6-C7-C8-O9 -97°	0.38
5	C4-C5-Si6-C7 -88°; C5-Si6-C7-C8 -180°; Si6-C7-C8-O9 0°	1.86

**Cc1ccc([SiH2]COc2ccccc2)cc1**

conformer	shape	relative energy (kcal/mol)
1	C4-C5-Si6-C7 -57°; C5-Si6-C7-O8 65°; Si6-C7-O8-C9 180°; C7-O8-C9-C10 -179°	0.00
2	C4-C5-Si6-C7 48°; C5-Si6-C7-O8 -66°; Si6-C7-O8-C9 179°; C7-O8-C9-C10 -1°	0.00
3	C4-C5-Si6-C7 -88°; C5-Si6-C7-O8 180°; Si6-C7-O8-C9 179°; C7-O8-C9-C10 0°	0.31
4	C4-C5-Si6-C7 93°; C5-Si6-C7-O8 59°; Si6-C7-O8-C9 -86°; C7-O8-C9-C10 -5°	0.72
5	C4-C5-Si6-C7 -86°; C5-Si6-C7-O8 64°; Si6-C7-O8-C9 -84°; C7-O8-C9-C10 174°	0.82

**Cc1ccc([SiH2]C[N+](=O)[O-])cc1**

conformer	shape	relative energy (kcal/mol)
1	C4-C5-Si6-C7 103°; C5-Si6-C7-N8 46°; Si6-C7-N8-O9 -113°	0.00
2	C4-C5-Si6-C7 -71°; C5-Si6-C7-N8 74°; Si6-C7-N8-O9 -85°	0.54
3	C4-C5-Si6-C7 -89°; C5-Si6-C7-N8 180°; Si6-C7-N8-O9 88°	0.58